Relaxed molecules: calculated positions (Å); atoms in the order of the SMILES, hydrogens last

C1: at (3.914, 0.450, 0.223)
C2: at (2.693, 0.002, -0.096)
C3: at (1.575, 0.899, -0.353)
C4: at (0.314, 0.533, -0.660)
C5: at (-0.082, -0.900, -0.781)
O6: at (-0.452, -1.340, -1.858)
C7: at (-0.104, -1.768, 0.434)
C8: at (-0.420, -3.120, 0.277)
C9: at (-0.468, -3.966, 1.373)
C10: at (-0.203, -3.434, 2.626)
F11: at (-0.245, -4.247, 3.690)
C12: at (0.106, -2.100, 2.821)
C13: at (0.153, -1.266, 1.710)
Si14: at (-1.027, 1.782, -1.086)
C15: at (-1.328, 1.758, -2.924)
C16: at (-2.576, 1.277, -0.173)
C17: at (-0.463, 3.472, -0.532)
H18: at (4.114, 1.510, 0.300)
H19: at (4.734, -0.227, 0.410)
H20: at (2.518, -1.065, -0.173)
H21: at (1.815, 1.958, -0.309)
H22: at (-0.624, -3.489, -0.718)
H23: at (-0.706, -5.014, 1.277)
H24: at (0.303, -1.735, 3.818)
H25: at (0.394, -0.221, 1.838)
H26: at (-0.432, 2.059, -3.468)
H27: at (-1.594, 0.751, -3.248)
H28: at (-2.136, 2.438, -3.197)
H29: at (-2.871, 0.261, -0.445)
H30: at (-2.431, 1.305, 0.907)
H31: at (-3.406, 1.939, -0.420)
H32: at (0.428, 3.799, -1.072)
H33: at (-1.248, 4.206, -0.726)
H34: at (-0.242, 3.495, 0.535)

SMILES: C=C/C=C(\C(=O)c1ccc(F)cc1)[Si](C)(C)C

---

C1: at (2.428, 1.537, -1.023)
S2: at (2.062, -0.184, -1.151)
O3: at (1.933, -0.506, -2.538)
O4: at (2.974, -0.890, -0.303)
C5: at (0.472, -0.325, -0.437)
C6: at (-0.723, -0.250, -1.101)
C7: at (-1.822, -0.382, -0.217)
C8: at (-1.421, -0.542, 1.082)
C9: at (-2.304, -0.773, 2.265)
F10: at (-3.559, -0.353, 1.979)
F11: at (-1.857, -0.060, 3.331)
S12: at (0.283, -0.554, 1.250)
H13: at (1.697, 2.098, -1.599)
H14: at (2.420, 1.826, 0.024)
H15: at (3.424, 1.660, -1.445)
H16: at (-0.789, -0.121, -2.170)
H17: at (-2.858, -0.362, -0.514)
H18: at (-2.361, -1.817, 2.570)

SMILES: CS(=O)(=O)c1ccc(C(F)F)s1